Computed dissociation curves of F and S=C=S, H···S (isolated molecules, molecules kept rigid in the shapes that they have in contact, zero with the same shapes far apart, machine-learned potential, ±0.004 eV):

distance (Å): interaction energy (eV)
2.08: -0.011
2.28: -0.075
2.48: -0.089
2.68: -0.082
2.88: -0.069
3.18: -0.049
3.48: -0.034
3.98: -0.019
4.48: -0.011
5.48: -0.004
6.48: -0.002
8.48: -0.001